Reaction thermochemistry, calculated (gas phase, 298.15 K, from a machine-learned potential, ±0.9 kcal/mol):

| reaction | reaction enthalpy (kcal/mol) | Gibbs energy of reaction (kcal/mol) |
| --- | --- | --- |
| Cc1cc(C2CC2)nc(-c2ccccc2)n1 + hydrogen ([H][H]) = CCCc1cc(C)nc(-c2ccccc2)n1 | -33.7 | -26.2 |
| Cc1cc(C2CC2)nc(-c2ccccc2)n1 + chlorine (ClCl) = Cc1cc(C2(Cl)CC2)nc(-c2ccccc2)n1 + hydrogen chloride (Cl) | -27.9 | -26.9 |
| Cc1cc(C2CC2)nc(-c2ccccc2)n1 + chlorine (ClCl) = ClCc1cc(C2CC2)nc(-c2ccccc2)n1 + hydrogen chloride (Cl) | -25.4 | -24.4 |
| Cc1cc(C2CC2)nc(-c2ccccc2)n1 + chlorine (ClCl) = Cc1cc(C2CC2)nc(-c2ccc(Cl)cc2)n1 + hydrogen chloride (Cl) | -29.9 | -29.3 |
| Cc1cc(C2CC2)nc(-c2ccccc2)n1 + chlorine (ClCl) = Cc1cc(C2CC2)nc(-c2ccccc2Cl)n1 + hydrogen chloride (Cl) | -24.4 | -23.7 |
| Cc1cc(C2CC2)nc(-c2ccccc2)n1 + nitric acid (O[N+](=O)[O-]) = Cc1nc(-c2ccccc2)nc(C2CC2)c1[N+](=O)[O-] + water (O) | -24.5 | -22.6 |
| Cc1cc(C2CC2)nc(-c2ccccc2)n1 + nitric acid (O[N+](=O)[O-]) = Cc1cc(C2CC2)nc(-c2ccc([N+](=O)[O-])cc2)n1 + water (O) | -31.0 | -29.5 |
| Cc1cc(N(C)C)nc(-c2ccccc2)n1 + nitric acid (O[N+](=O)[O-]) = Cc1cc(N(C)C)nc(-c2ccccc2[N+](=O)[O-])n1 + water (O) | -26.8 | -24.9 |
| Cc1cc(N(C)C)nc(-c2ccccc2)n1 + chlorine (ClCl) = Cc1cc(N(C)CCl)nc(-c2ccccc2)n1 + hydrogen chloride (Cl) | -31.7 | -30.5 |
| Cc1cc(N(C)C)nc(-c2ccccc2)n1 + chlorine (ClCl) = Cc1cc(N(C)C)nc(-c2ccccc2Cl)n1 + hydrogen chloride (Cl) | -25.1 | -24.5 |
| Cc1cc(N(C)C)nc(-c2ccccc2)n1 + nitric acid (O[N+](=O)[O-]) = Cc1cc(N(C)C)nc(-c2ccc([N+](=O)[O-])cc2)n1 + water (O) | -31.4 | -30.0 |
| Cc1cc(N(C)C)nc(-c2ccccc2)n1 + chlorine (ClCl) = Cc1nc(-c2ccccc2)nc(N(C)C)c1Cl + hydrogen chloride (Cl) | -23.8 | -22.1 |
| Cc1cc(N(C)C)nc(-c2ccccc2)n1 + chlorine (ClCl) = CN(C)c1cc(CCl)nc(-c2ccccc2)n1 + hydrogen chloride (Cl) | -26.9 | -26.1 |
| Cc1cc(S)nc(C(C)(C)C)n1 + nitric acid (O[N+](=O)[O-]) = Cc1nc(C(C)(C)C)nc(S)c1[N+](=O)[O-] + water (O) | -24.0 | -21.6 |
| Cc1cc(S)nc(C(C)(C)C)n1 + chlorine (ClCl) = Cc1nc(C(C)(C)C)nc(S)c1Cl + hydrogen chloride (Cl) | -28.0 | -27.1 |
| Cc1cc(S)nc(C(C)(C)C)n1 + chlorine (ClCl) = Cc1cc(S)nc(C(C)(C)CCl)n1 + hydrogen chloride (Cl) | -29.2 | -28.5 |
| Cc1cc(S)nc(C(C)(C)C)n1 + chlorine (ClCl) = CC(C)(C)c1nc(S)cc(CCl)n1 + hydrogen chloride (Cl) | -25.2 | -24.3 |
| Cc1cc(S)nc(C(C)(C)C)n1 + methane (C) = isobutane (CC(C)C) + Cc1cc(S)nc(C)n1 | 4.1 | 1.3 |
| Cc1cc(S)nc(C(C)(C)C)n1 + methane (C) = ethane (CC) + Cc1cc(S)nc(C(C)C)n1 | 4.4 | 2.9 |